Reaction enthalpies from bond strengths, calculated (gas phase, 298.15 K, bond dissociation enthalpies in kcal/mol, from a machine-learned potential, ±0.7 kcal/mol):

COC(=O)c1ccc2ccc(C(=O)O)cc2n1 + O -> COC(=O)c1ccc2ccc(O)cc2n1 + O=CO; broken C-C in COC(=O)c1ccc2ccc(C(=O)O)cc2n1 106.6, O-H in O 118.6; formed C-O in COC(=O)c1ccc2ccc(O)cc2n1 112.5, C-H in O=CO 98.4; ΔH 225.2 - 210.9 = 14.3 kcal/mol